# Table of single atoms of Be and O, Be11O11, calculated

Start (Å):
O -3.43 -2.41 -0.03
Be -1.87 -2.29 -0.05
O -0.15 -2.22 0.15
Be 1.46 -2.31 0.02
O 3.03 -2.19 0.02
Be 3.44 -0.99 -0.05
O 3.36 0.62 -0.07
Be 3.39 2.18 -0.02
O 1.80 2.31 0.04
Be 0.17 2.24 0.04
O -1.37 2.23 -0.12
Be -3.16 2.23 -0.05
O -3.37 0.97 -0.04
Be -3.39 -0.71 -0.06
O -3.41 -2.32 -1.73
Be -3.32 -2.18 -3.44
O -3.42 2.28 -1.75
Be -3.46 2.30 -3.37
O 3.38 -2.26 -1.76
Be 3.32 -2.26 -3.38
O 3.36 2.22 -1.71
Be 3.38 2.24 -3.40

Relaxed: Be11O11
Energy released: 3528 kJ/mol, ±2%

---

# Wheel of single atoms of C, H and S, C9H8S9

Start (Å):
S 3.72 0.02 0.13
C 2.90 2.38 -0.01
S 1.98 3.41 0.07
H 0.60 3.69 0.05
C -0.58 3.67 0.08
S -1.88 3.32 0.02
H -2.71 2.38 -0.01
C -3.50 1.15 0.07
S -3.83 -0.01 -0.02
H -3.49 -1.34 -0.06
C -2.81 -2.42 0.02
S -1.97 -3.45 0.02
H -0.59 -3.64 0.05
C 0.72 -3.60 0.03
S 1.87 -3.23 0.02
H 2.93 -2.48 0.04
C 3.52 -1.19 0.07
S -2.59 -0.04 -0.04
H -1.32 -0.03 -0.03
C 0.01 -0.02 0.11
S 1.23 -0.05 0.01
H 2.58 0.03 0.04
C -0.07 -2.54 -0.02
S -0.13 -1.24 0.06
H -0.01 1.28 -0.09
C 0.06 2.43 0.08

Relaxed: C7H6S6, CH2S and CS2
Energy released: 2605 kcal/mol, ±2%

Relaxed positions (Å):
S (4.91, 0.14, 1.34); C (1.59, 1.07, 1.12); S (0.73, 2.43, 1.06); H (-0.91, 4.52, 0.45); C (-1.49, 3.62, 0.28); S (-3.12, 3.95, -0.22); H (-3.49, 2.66, -0.33); C (-3.44, 0.41, -1.09); S (-4.46, -0.65, -1.94); H (-3.02, -1.47, 1.21); C (-3.27, -2.46, 0.81); S (-2.10, -3.20, 0.01); H (0.13, -3.83, -1.38); C (0.37, -2.87, -0.93); S (1.95, -2.29, -1.39); H (4.20, -1.76, 0.35); C (4.82, -1.48, 1.21); S (-2.43, -0.20, -2.35); H (1.89, -1.02, 1.14); C (1.25, -0.29, 0.65); S (1.74, -0.28, -1.13); H (4.18, 0.73, 0.34); C (-0.52, -2.30, -0.11); S (-0.48, -0.85, 0.84); H (-1.45, 1.48, 0.28); C (-0.94, 2.41, 0.46)

Heated to 2200 K, 1.5 ps at each temperature: C4H4S2, 2 C2HS3 and CH2S